Isomers (calculated, isolated molecules, 298.15 K):

C3H3ClO3 (±0.014 eV):

isomer	ΔH relative to the lowest isomer listed (eV)
O=C(O)CC(=O)Cl	0.000
COC(=O)C(=O)Cl	0.853
O=C(O)C(=O)CCl	0.519

C14H13F3 (±0.012 eV):

isomer	ΔH relative to the lowest isomer listed (eV)
C=C(C)/C=C/C=C\c1ccc(C(F)(F)F)cc1	0.098
C=C(C)/C=C\C=C/c1ccc(C(F)(F)F)cc1	0.275
C=C(C)/C=C\C=C\c1ccc(C(F)(F)F)cc1	0.179
C=C(C)/C=C/C=C/c1ccc(C(F)(F)F)cc1	0.000

C9H12O2 (±0.009 eV):

isomer	ΔH relative to the lowest isomer listed (eV)
C=C(C)/C=C(/C(=O)O)C1CC1	0.000
C=C(C)/C=C(\C(=O)O)C1CC1	0.072

C14H13N5O2S2 (±0.04 eV):

isomer	ΔH relative to the lowest isomer listed (eV)
O=S(=O)(Nc1ccnnc1CSc1cccnc1)c1cc[nH]c1	1.071
O=C(Nc1csc(CCSc2ccccn2)c1)Nc1cnno1	0.743
O=S(=O)(N[C@@H]1NCc2ccc3ccncc3c2N1)c1cncs1	0.000
COc1nnnc2cc(SCc3nccs3)cc(CC(N)=O)c12	0.714

C5H11O2P (±0.008 eV):

isomer	ΔH relative to the lowest isomer listed (eV)
COC[P@@H]C[C@H]1CO1	0.013
COC[P@@H]C[C@@H]1CO1	0.000

C8H11N3O (±0.02 eV):

isomer	ΔH relative to the lowest isomer listed (eV)
NCNC(=O)Cc1ccncc1	0.476
NC(=O)CCc1ccncc1N	0.000
CC(=O)Nc1n[nH]c2c1CCC2	0.929
Nc1nc(=O)[nH]cc1C1CCC1	0.797
C#CC[C@@H](N)C(=O)NCCC#N	2.161

C13H13F3O (±0.03 eV):

isomer	ΔH relative to the lowest isomer listed (eV)
CC(C)(C)c1cc2ccc(C(F)(F)F)cc2o1	0.044
CC(C)(C)c1ccc2cc(C(F)(F)F)oc2c1	0.384
O=C1CC[C@@H](c2ccccc2)C[C@H]1C(F)(F)F	0.000
C#Cc1cccc(C(C)(C)COC(F)(F)F)c1	1.778

C8H14FNO (±0.009 eV):

isomer	ΔH relative to the lowest isomer listed (eV)
C=CO[C@@H](/C=C/N(C)C)CF	0.000
C=CO[C@@H](/C=C\N(C)C)CF	0.189